# Calculated electron affinities of radicals (isolated molecules, 298.15 K, machine-learned potential, ±0.02 eV)

radical: anion, electron affinity (eV)
COc1ccc(C([NH])CCCl)cc1: COc1ccc(C([NH-])CCCl)cc1, 1.440